Calculated bond dissociation enthalpies of C1NC2CSCC12 (gas phase, 298.15 K, from a machine-learned potential, ±0.019 eV)

bond: radicals formed | bond dissociation enthalpy (eV)
C-H: [CH]1NC2CSCC12 + [H] (hydrogen atom) | 4.104
N-H: C1[N]C2CSCC12 + [H] (hydrogen atom) | 4.110
C-H: C1SCC2CN[C]12 + [H] (hydrogen atom) | 4.150
C-H: [CH]1SCC2CNC12 + [H] (hydrogen atom) | 4.067
C-H: [CH]1SCC2NCC12 + [H] (hydrogen atom) | 3.985
C-H: C1NC2CSC[C]12 + [H] (hydrogen atom) | 4.443